Computed isomers (isolated molecules, 298.15 K)

C7H10ClNO2 (±0.9 kJ/mol):

isomer	enthalpy above the lowest of these (kJ/mol)
C=C(Cl)CO/C=C\NC(C)=O	0.0
C=C(Cl)CO/C=C/NC(C)=O	14.8

C13H24BClN2O6S (±1.4 kJ/mol):

isomer	enthalpy above the lowest of these (kJ/mol)
CC[C@@H]1C[C@@H]1C(=O)N[C@@]1(B(O)O)C[C@@H](Cl)[C@H](S(N)(=O)=O)[C@@H](OC)C1	0.0
CC[C@@H]1C[C@@H]1C(=O)N[C@]1(B(O)O)C[C@@H](Cl)[C@@H](S(N)(=O)=O)[C@@H](OC)C1	26.7

C17H17N3S (±4 kJ/mol):

isomer	enthalpy above the lowest of these (kJ/mol)
c1ccc2c(c1)CNC[C@@H]2CSc1cc2cnccc2[nH]1	0.0
CN(c1ccccc1)c1ccccc1NCc1ccsn1	48.0

C9H18NO3PS (±1 kJ/mol):

isomer	enthalpy above the lowest of these (kJ/mol)
CC(=O)C[P@@](C)[C@]1(S(C)(=O)=O)CCNC1	0.0
CC(=O)C[P@@](C)[C@@]1(S(C)(=O)=O)CCNC1	4.2

C8H13ClO (±0.8 kJ/mol):

isomer	enthalpy above the lowest of these (kJ/mol)
CO[C@@H]1C=CCC[C@H]1CCl	0.0
CO[C@@H]1C=CCC[C@@H]1CCl	1.2

C7H9NO2 (±1.9 kJ/mol):

isomer	enthalpy above the lowest of these (kJ/mol)
OCCc1cccnc1O	0.0
C#CC(=O)CC(=O)N(C)C	199.9
O=[N+]([O-])CC#CC1CCC1	510.5